Computed proton affinities of CN=CCC#N (isolated molecules, 298.15 K, ±0.4 kcal/mol)

ion formed,atom,proton affinity (kcal/mol)
C[NH+]=CCC#N,N,213.1
CN=CCC#[NH+],N,192.6